# Calculated bond dissociation enthalpies (isolated molecules, 298.15 K, from a machine-learned potential, ±2 kJ/mol)

## CCC(C)OC(=O)CC1CCC1

bond: radicals formed; bond dissociation enthalpy (kJ/mol)
C-H: [CH2]C(CC)OC(=O)CC1CCC1 + hydrogen atom, [H]; 430
C-H: [CH2]CC(C)OC(=O)CC1CCC1 + hydrogen atom, [H]; 426
C-O: CCC(C)[O] + O=[C]CC1CCC1; 424
C-H: CCC(C)OC(=O)CC1[CH]CC1 + hydrogen atom, [H]; 420
C-H: CCC(C)OC(=O)CC1C[CH]C1 + hydrogen atom, [H]; 418
C-H: C[CH]C(C)OC(=O)CC1CCC1 + hydrogen atom, [H]; 418
C-H: CC[C](C)OC(=O)CC1CCC1 + hydrogen atom, [H]; 417
C-H: CCC(C)OC(=O)C[C]1CCC1 + hydrogen atom, [H]; 412
C-H: CCC(C)OC(=O)[CH]C1CCC1 + hydrogen atom, [H]; 390
C-C: CCC(C)O[C]=O + [CH2]C1CCC1; 386
C-C: methyl radical, [CH3] + [CH2]C(C)OC(=O)CC1CCC1; 381
C-O: C[CH]CC + [O]C(=O)CC1CCC1; 381
C-C: CC[CH]OC(=O)CC1CCC1 + methyl radical, [CH3]; 377
C-C: ethyl radical, [CH2]C + C[CH]OC(=O)CC1CCC1; 371
C-C: [CH2]C(=O)OC(C)CC + [CH]1CCC1; 365

## O=P(O)(O)OCc1ccc(F)cc1

C-F: O=P(O)(O)OCc1cc[c]cc1 + fluorine atom, [F]; 529
O-P: O=[P](O)OCc1ccc(F)cc1 + hydroxyl radical, [OH]; 518
C-H: O=P(O)(O)OCc1c[c]c(F)cc1 + hydrogen atom, [H]; 482
O-H: [O]P(=O)(O)OCc1ccc(F)cc1 + hydrogen atom, [H]; 481
C-H: O=P(O)(O)OCc1[c]cc(F)cc1 + hydrogen atom, [H]; 474
O-P: O=[P](O)O + [O]Cc1ccc(F)cc1; 473
C-C: [CH2]OP(=O)(O)O + Fc1cc[c]cc1; 434
C-H: O=P(O)(O)O[CH]c1ccc(F)cc1 + hydrogen atom, [H]; 365
C-O: [O]P(=O)(O)O + [CH2]c1ccc(F)cc1; 337

## OCCC1SCCC1B(O)O

B-O: O[B]C1CCSC1CCO + hydroxyl radical, [OH]; 623
O-H: [O]B(O)C1CCSC1CCO + hydrogen atom, [H]; 478
O-H: [O]CCC1SCCC1B(O)O + hydrogen atom, [H]; 435
C-B: OCCC1[CH]CCS1 + O[B]O; 421
C-H: OCCC1SC[CH]C1B(O)O + hydrogen atom, [H]; 409
C-H: OC[CH]C1SCCC1B(O)O + hydrogen atom, [H]; 409
C-H: O[CH]CC1SCCC1B(O)O + hydrogen atom, [H]; 399
C-O: hydroxyl radical, [OH] + [CH2]CC1SCCC1B(O)O; 397
C-H: OCCC1S[CH]CC1B(O)O + hydrogen atom, [H]; 384
C-H: OCCC1SCC[C]1B(O)O + hydrogen atom, [H]; 371
C-H: OCC[C]1SCCC1B(O)O + hydrogen atom, [H]; 357
C-C: [CH2]O + [CH2]C1SCCC1B(O)O; 355
C-C: [CH2]CO + OB(O)C1[CH]SCC1; 352

## CC(=O)c1cnc(C(C)(C)C)cn1

C-H: CC(=O)c1[c]nc(C(C)(C)C)cn1 + hydrogen atom, [H]; 453
C-H: CC(=O)c1cnc(C(C)(C)C)[c]n1 + hydrogen atom, [H]; 445
C-H: [CH2]C(C)(C)c1cnc(C(C)=O)cn1 + hydrogen atom, [H]; 430
C-C: CC(=O)c1cn[c]cn1 + tert-butyl radical, C[C](C)C; 407
C-H: [CH2]C(=O)c1cnc(C(C)(C)C)cn1 + hydrogen atom, [H]; 400
C-C: acetyl radical, C[C]=O + CC(C)(C)c1cn[c]cn1; 392
C-C: methyl radical, [CH3] + CC(C)(C)c1cnc([C]=O)cn1; 370
C-C: C[C](C)c1cnc(C(C)=O)cn1 + methyl radical, [CH3]; 311

## COCC(N)(O)CC(C)(C)C

O-H: COCC(N)([O])CC(C)(C)C + hydrogen atom, [H]; 443
N-H: COCC([NH])(O)CC(C)(C)C + hydrogen atom, [H]; 427
C-H: [CH2]C(C)(C)CC(N)(O)COC + hydrogen atom, [H]; 425
C-H: COCC(N)(O)[CH]C(C)(C)C + hydrogen atom, [H]; 412
C-H: [CH2]OCC(N)(O)CC(C)(C)C + hydrogen atom, [H]; 405
C-H: CO[CH]C(N)(O)CC(C)(C)C + hydrogen atom, [H]; 403
C-O: COC[C](N)CC(C)(C)C + hydroxyl radical, [OH]; 382
C-O: methoxy radical, C[O] + [CH2]C(N)(O)CC(C)(C)C; 367
C-N: COC[C](O)CC(C)(C)C + amino radical, [NH2]; 354
C-O: methyl radical, [CH3] + CC(C)(C)CC(N)(O)C[O]; 350
C-C: [CH2]C(N)(O)COC + tert-butyl radical, C[C](C)C; 350
C-C: COCC(N)(O)C[C](C)C + methyl radical, [CH3]; 348
C-C: COC[C](N)O + [CH2]C(C)(C)C; 346
C-C: [CH2]OC + CC(C)(C)C[C](N)O; 343

## COCN(C)C(=O)Cc1ccc(OC)cc1

C-H: COCN(C)C(=O)Cc1c[c]c(OC)cc1 + hydrogen atom, [H]; 480
C-H: COCN(C)C(=O)Cc1[c]cc(OC)cc1 + hydrogen atom, [H]; 470
C-O: COCN(C)C(=O)Cc1cc[c]cc1 + methoxy radical, C[O]; 427
C-C: [CH2]C(=O)N(C)COC + COc1cc[c]cc1; 422
C-H: [CH2]Oc1ccc(CC(=O)N(C)COC)cc1 + hydrogen atom, [H]; 409
C-H: [CH2]OCN(C)C(=O)Cc1ccc(OC)cc1 + hydrogen atom, [H]; 409
C-H: CO[CH]N(C)C(=O)Cc1ccc(OC)cc1 + hydrogen atom, [H]; 398
C-H: [CH2]N(COC)C(=O)Cc1ccc(OC)cc1 + hydrogen atom, [H]; 393
C-N: C[N]COC + COc1ccc(C[C]=O)cc1; 389
C-N: [CH2]OC + C[N]C(=O)Cc1ccc(OC)cc1; 378
C-N: COC[N]C(=O)Cc1ccc(OC)cc1 + methyl radical, [CH3]; 377
C-H: COCN(C)C(=O)[CH]c1ccc(OC)cc1 + hydrogen atom, [H]; 357
C-O: methyl radical, [CH3] + COc1ccc(CC(=O)N(C)C[O])cc1; 355
C-O: methoxy radical, C[O] + [CH2]N(C)C(=O)Cc1ccc(OC)cc1; 344
C-C: COCN(C)[C]=O + [CH2]c1ccc(OC)cc1; 306
C-O: COCN(C)C(=O)Cc1ccc([O])cc1 + methyl radical, [CH3]; 271

## COC(=O)OC(c1ccccn1)c1cc2c(nn1)CN2

C-H: COC(=O)OC(c1[c]cccn1)c1cc2c(nn1)CN2 + hydrogen atom, [H]; 477
C-H: COC(=O)OC(c1cc[c]cn1)c1cc2c(nn1)CN2 + hydrogen atom, [H]; 475
C-H: COC(=O)OC(c1[c]c2c(nn1)CN2)c1ccccn1 + hydrogen atom, [H]; 474
C-H: COC(=O)OC(c1c[c]ccn1)c1cc2c(nn1)CN2 + hydrogen atom, [H]; 470
C-H: COC(=O)OC(c1ccc[c]n1)c1cc2c(nn1)CN2 + hydrogen atom, [H]; 449
C-O: CO[C]=O + [O]C(c1ccccn1)c1cc2c(nn1)CN2; 432
C-O: methoxy radical, C[O] + O=[C]OC(c1ccccn1)c1cc2c(nn1)CN2; 429
C-H: [CH2]OC(=O)OC(c1ccccn1)c1cc2c(nn1)CN2 + hydrogen atom, [H]; 417
C-H: COC(=O)OC(c1ccccn1)c1cc2c(nn1)[CH]N2 + hydrogen atom, [H]; 392
N-H: COC(=O)OC(c1ccccn1)c1cc2c(nn1)C[N]2 + hydrogen atom, [H]; 386
C-O: methyl radical, [CH3] + [O]C(=O)OC(c1ccccn1)c1cc2c(nn1)CN2; 369
C-C: COC(=O)O[CH]c1cc2c(nn1)CN2 + [c]1ccccn1; 368
C-C: COC(=O)O[CH]c1ccccn1 + [c]1cc2c(nn1)CN2; 363
C-H: COC(=O)O[C](c1ccccn1)c1cc2c(nn1)CN2 + hydrogen atom, [H]; 354
C-O: COC([O])=O + [CH](c1ccccn1)c1cc2c(nn1)CN2; 298

## CC(=O)C1CCCC(CN)C1

C-H: CC(=O)C1CC[CH]C(CN)C1 + hydrogen atom, [H]; 416
C-H: CC(=O)C1[CH]C(CN)CCC1 + hydrogen atom, [H]; 416
N-H: CC(=O)C1CCCC(C[NH])C1 + hydrogen atom, [H]; 415
C-H: CC(=O)C1[CH]CCC(CN)C1 + hydrogen atom, [H]; 414
C-H: CC(=O)C1C[CH]CC(CN)C1 + hydrogen atom, [H]; 414
C-H: CC(=O)C1CCC[C](CN)C1 + hydrogen atom, [H]; 408
C-H: [CH2]C(=O)C1CCCC(CN)C1 + hydrogen atom, [H]; 402
C-H: CC(=O)C1CCCC([CH]N)C1 + hydrogen atom, [H]; 386
C-H: CC(=O)[C]1CCCC(CN)C1 + hydrogen atom, [H]; 370
C-N: [CH2]C1CCCC(C(C)=O)C1 + amino radical, [NH2]; 360
C-C: methyl radical, [CH3] + NCC1CCCC([C]=O)C1; 351
C-C: acetyl radical, C[C]=O + NCC1C[CH]CCC1; 346
C-C: CC(=O)C1C[CH]CCC1 + [CH2]N; 342